Geometry (computed, isolated molecules, Å, at the energy minimum)

C=C[C@H](CF)O/C=C\OC(C)=O, C8H11FO3:

23
C=C[C@H](CF)O/C=C\OC(C)=O C8H11FO3
C -1.977 2.172 -0.554
C -0.854 2.566 -1.147
C 0.424 1.783 -1.141
C 0.798 1.416 -2.562
F 2.083 0.897 -2.599
O 0.249 0.621 -0.350
C 1.383 0.076 0.166
C 1.346 -0.994 0.954
O 0.132 -1.575 1.261
C 0.170 -2.694 2.030
C -1.220 -3.180 2.300
O 1.185 -3.196 2.429
H -2.019 1.243 -0.006
H -2.867 2.782 -0.603
H -0.819 3.502 -1.692
H 1.229 2.396 -0.718
H 0.775 2.297 -3.204
H 0.114 0.658 -2.938
H 2.327 0.533 -0.089
H 2.227 -1.446 1.374
H -1.757 -2.430 2.878
H -1.177 -4.112 2.850
H -1.752 -3.315 1.361

Rotational constants (GHz): 1.545, 0.421, 0.351

C=C[C@H](CF)O/C=C/[N+](=O)[O-], C6H8FNO3:

19
C=C[C@H](CF)O/C=C/[N+](=O)[O-] C6H8FNO3
C 0.982 0.044 1.983
C -0.217 -0.378 1.594
C -0.521 -0.936 0.233
C -0.734 -2.429 0.317
F -1.259 -2.899 -0.868
O 0.548 -0.743 -0.694
C 0.659 0.451 -1.280
C -0.074 1.542 -1.030
N 0.193 2.739 -1.789
O 1.072 2.729 -2.641
O -0.502 3.710 -1.513
H 1.827 0.036 1.309
H 1.139 0.417 2.983
H -1.055 -0.359 2.280
H -1.428 -0.482 -0.178
H 0.217 -2.927 0.500
H -1.436 -2.660 1.118
H 1.439 0.478 -2.026
H -0.849 1.669 -0.298

Rotational constants (GHz): 1.874, 0.546, 0.479

C=C[C@H](CF)O/C=C\[N+](=O)[O-], C6H8FNO3:

19
C=C[C@H](CF)O/C=C\[N+](=O)[O-] C6H8FNO3
C 0.424 1.452 2.114
C 0.368 1.959 0.885
C 0.130 1.143 -0.348
C -1.190 1.523 -0.981
F -1.320 0.884 -2.204
O 0.105 -0.235 0.021
C 0.423 -1.113 -0.926
C 0.447 -2.444 -0.771
N 0.129 -3.134 0.446
O 0.185 -4.360 0.398
O -0.169 -2.488 1.443
H 0.314 0.391 2.288
H 0.588 2.098 2.963
H 0.480 3.023 0.719
H 0.931 1.308 -1.075
H -2.012 1.208 -0.341
H -1.236 2.598 -1.153
H 0.684 -0.715 -1.899
H 0.718 -3.098 -1.579

Rotational constants (GHz): 1.705, 0.647, 0.504

C=C[C@H](CF)O/C=C\[SiH3], C6H11FOSi:

20
C=C[C@H](CF)O/C=C\[SiH3] C6H11FOSi
C 0.872 2.957 1.060
C 0.774 1.630 1.076
C -0.419 0.883 0.572
C -1.235 0.354 1.732
F -2.363 -0.293 1.254
O 0.063 -0.199 -0.218
C -0.762 -0.665 -1.194
C -0.402 -1.714 -1.938
Si 1.198 -2.609 -1.684
H 1.741 3.459 1.457
H 0.087 3.575 0.644
H 1.572 1.019 1.481
H -1.046 1.536 -0.040
H -0.652 -0.364 2.308
H -1.558 1.175 2.371
H -1.694 -0.126 -1.311
H -1.106 -2.016 -2.702
H 1.358 -3.612 -2.755
H 2.346 -1.682 -1.730
H 1.226 -3.309 -0.383

Rotational constants (GHz): 1.891, 0.724, 0.583

C=C[C@H](CN)O/C=C\C(C)(C)C, C10H19NO:

31
C=C[C@H](CN)O/C=C\C(C)(C)C C10H19NO
C 0.503 -2.749 -1.355
C 0.430 -1.908 -2.383
C 0.231 -0.427 -2.262
C 1.439 0.346 -2.753
N 1.130 1.769 -2.775
O 0.025 -0.020 -0.913
C -1.240 -0.204 -0.438
C -1.571 0.008 0.837
C -0.652 0.448 1.956
C -1.469 0.546 3.243
C 0.475 -0.569 2.158
C -0.047 1.820 1.644
H 0.405 -2.399 -0.337
H 0.659 -3.806 -1.514
H 0.524 -2.278 -3.398
H -0.634 -0.115 -2.859
H 1.671 0.019 -3.767
H 2.287 0.076 -2.112
H 0.930 2.080 -1.833
H 1.927 2.299 -3.098
H -1.969 -0.524 -1.172
H -2.616 -0.150 1.073
H -2.274 1.275 3.138
H -1.914 -0.418 3.494
H -0.836 0.855 4.075
H 1.084 -0.658 1.259
H 0.069 -1.551 2.400
H 1.120 -0.255 2.981
H 0.585 2.148 2.471
H -0.832 2.562 1.497
H 0.561 1.778 0.742

Rotational constants (GHz): 1.393, 0.545, 0.455

C=C[C@H](CN)O/C=C/C(C)=O, C8H13NO2:

24
C=C[C@H](CN)O/C=C/C(C)=O C8H13NO2
C 1.144 2.261 0.087
C -0.140 1.990 -0.128
C -0.912 0.886 0.531
C -1.946 1.436 1.495
N -2.793 0.356 1.980
O -0.079 0.024 1.313
C 0.620 -0.926 0.678
C 0.728 -1.141 -0.642
C 1.560 -2.268 -1.110
C 1.683 -2.410 -2.606
O 2.124 -3.034 -0.350
H 1.740 1.657 0.756
H 1.627 3.089 -0.410
H -0.721 2.605 -0.807
H -1.430 0.278 -0.216
H -2.566 2.152 0.955
H -1.411 1.983 2.279
H -3.514 0.720 2.586
H -2.239 -0.285 2.533
H 1.144 -1.569 1.372
H 0.259 -0.505 -1.376
H 0.694 -2.516 -3.052
H 2.132 -1.508 -3.024
H 2.294 -3.274 -2.846

Rotational constants (GHz): 1.816, 0.547, 0.479